# Cube of single atoms of C and F, C9F10, computed

Start (Å):
F (-0.15, -0.00, -0.01); C (1.34, 0.05, 0.03); F (2.89, 0.01, -0.12); C (3.06, 1.44, -0.00); F (2.95, 2.61, -0.05); C (1.78, 2.89, 0.01); F (0.55, 2.86, 0.06); C (-0.04, 2.01, 0.03); F (0.10, 0.02, 2.14); C (2.10, -0.02, 3.05); F (2.91, 0.46, 2.90); C (3.02, 1.87, 3.00); F (2.61, 2.97, 2.99); C (1.31, 2.96, 2.84); F (0.02, 2.78, 2.97); C (-0.08, 1.29, 2.95); F (2.95, 0.08, 1.44); C (2.99, 3.00, 1.52); F (0.06, 3.02, 1.51)

Relaxed: C6F6, C2F2 and CF2
Energy released: 9933 kJ/mol, ±2%